## Conformers (calculated, isolated molecules, atoms numbered as in the SMILES, hydrogens last, ±0.004 eV)

### CC(=O)[C@H](CCC=O)CS(C)(=O)=O

conformer: shape, relative energy (eV)
1: C1-C2-C4-C5 -83°; C2-C4-C5-C6 166°; C4-C5-C6-C7 -70°; C5-C6-C7-O8 -9°; C2-C4-C9-S10 -118°, 0.000
2: C1-C2-C4-C5 -89°; C2-C4-C5-C6 -64°; C4-C5-C6-C7 -89°; C5-C6-C7-O8 -2°; C2-C4-C9-S10 -63°, 0.008
3: C1-C2-C4-C5 -80°; C2-C4-C5-C6 -62°; C4-C5-C6-C7 86°; C5-C6-C7-O8 7°; C2-C4-C9-S10 -179°, 0.017
4: C1-C2-C4-C5 -113°; C2-C4-C5-C6 60°; C4-C5-C6-C7 67°; C5-C6-C7-O8 3°; C2-C4-C9-S10 -78°, 0.020
5: C1-C2-C4-C5 -112°; C2-C4-C5-C6 60°; C4-C5-C6-C7 176°; C5-C6-C7-O8 -1°; C2-C4-C9-S10 -79°, 0.022

### C[S@](=O)/C=C/C(=O)Cc1ccc(N)cc1

1: C1-S2-C4-C5 118°; C4-C5-C6-O7 0°; C5-C6-C8-C9 -66°; C6-C8-C9-C10 110°; C11-C12-N13-H25 -26°, 0.000
2: C1-S2-C4-C5 117°; C4-C5-C6-O7 -2°; C5-C6-C8-C9 -64°; C6-C8-C9-C10 -71°; C11-C12-N13-H25 -27°, 0.002
3: C1-S2-C4-C5 116°; C4-C5-C6-O7 -7°; C5-C6-C8-C9 -66°; C6-C8-C9-C10 105°; C11-C12-N13-H25 156°, 0.002
4: C1-S2-C4-C5 119°; C4-C5-C6-O7 -2°; C5-C6-C8-C9 -173°; C6-C8-C9-C10 115°; C11-C12-N13-H25 157°, 0.065

### C[S@](=O)/C=C\C(=O)Cc1ccc(N)cc1

1: C1-S2-C4-C5 -89°; C4-C5-C6-O7 16°; C5-C6-C8-C9 -67°; C6-C8-C9-C10 -65°; C11-C12-N13-H25 -26°, 0.000
2: C1-S2-C4-C5 -90°; C4-C5-C6-O7 17°; C5-C6-C8-C9 -66°; C6-C8-C9-C10 -63°; C11-C12-N13-H25 -157°, 0.001
3: C1-S2-C4-C5 -89°; C4-C5-C6-O7 16°; C5-C6-C8-C9 -67°; C6-C8-C9-C10 -64°; C11-C12-N13-H25 157°, 0.001
4: C1-S2-C4-C5 -90°; C4-C5-C6-O7 15°; C5-C6-C8-C9 56°; C6-C8-C9-C10 59°; C11-C12-N13-H25 26°, 0.008

### O=C(N[C@]12CCC[C@H]1CC2)c1csc2ccccc12

1: O1-C2-N3-C4 0°; C2-N3-C4-C5 174°; O1-C2-C11-C12 149°, 0.000
2: O1-C2-N3-C4 -1°; C2-N3-C4-C5 70°; O1-C2-C11-C12 -149°, 0.004
3: O1-C2-N3-C4 -1°; C2-N3-C4-C5 174°; O1-C2-C11-C12 -153°, 0.005
4: O1-C2-N3-C4 3°; C2-N3-C4-C5 173°; O1-C2-C11-C12 -29°, 0.028
5: O1-C2-N3-C4 -4°; C2-N3-C4-C5 -70°; O1-C2-C11-C12 -152°, 0.045

### O=C(N[C@]12CCC[C@@H]1CC2)c1csc2ccccc12

1: O1-C2-N3-C4 -4°; C2-N3-C4-C5 -78°; O1-C2-C11-C12 -151°, 0.000
2: O1-C2-N3-C4 1°; C2-N3-C4-C5 -79°; O1-C2-C11-C12 150°, 0.007
3: O1-C2-N3-C4 2°; C2-N3-C4-C5 -80°; O1-C2-C11-C12 -30°, 0.018

### CN1CCN(S(C)(=O)=O)CC1

1: C4-N5-S6-C7 -70°; C1 on N2 equatorial; S6 on N5 equatorial, 0.000
2: C4-N5-S6-C7 142°; C1 on N2 equatorial; S6 on N5 equatorial, 0.075
3: C4-N5-S6-C7 -70°; C1 on N2 axial; S6 on N5 equatorial, 0.156
4: C4-N5-S6-C7 84°; C1 on N2 axial; S6 on N5 equatorial, 0.217
5: C4-N5-S6-C7 76°, 0.294